Isomers (computed, isolated molecules, 298.15 K, ±0.5 kcal/mol):

C9H12O2S

{"isomer": "COc1ccc(CSCO)cc1", "relative_enthalpy_kcal_per_mol": 0.0}
{"isomer": "CC#C[C@@H]1CC[C@@H]([S@](C)=O)C1=O", "relative_enthalpy_kcal_per_mol": 39.1}
{"isomer": "C#CC[C@@H]1CC[C@H]([S@@](C)=O)C1=O", "relative_enthalpy_kcal_per_mol": 40.4}
{"isomer": "C=C/C=C(\\C(=O)CC=C)[S@@](C)=O", "relative_enthalpy_kcal_per_mol": 44.9}

C7H14O2Si

{"isomer": "C=CC(=O)OC[Si](C)(C)C", "relative_enthalpy_kcal_per_mol": 0.0}
{"isomer": "CC(C)/C=C/C(=O)OC[SiH3]", "relative_enthalpy_kcal_per_mol": 26.9}